Calculated conformers (isolated molecules, atoms numbered as in the SMILES, hydrogens last, machine-learned potential, ±0.4 kJ/mol)

COC(=O)CC(=O)OC(=O)Cc1ccc(C)cc1

conformer: shape, relative energy (kJ/mol)
- 1: C1-O2-C3-O4 -3°; O2-C3-C5-C6 -86°; C3-C5-C6-O7 0°; C5-C6-O8-C9 155°; C6-O8-C9-O10 141°, 0.00
- 2: C1-O2-C3-O4 1°; O2-C3-C5-C6 -171°; C3-C5-C6-O7 129°; C5-C6-O8-C9 -23°; C6-O8-C9-O10 -24°, 2.72
- 3: C1-O2-C3-O4 -1°; O2-C3-C5-C6 -119°; C3-C5-C6-O7 -131°; C5-C6-O8-C9 159°; C6-O8-C9-O10 142°, 6.43
- 4: C1-O2-C3-O4 1°; O2-C3-C5-C6 -162°; C3-C5-C6-O7 -110°; C5-C6-O8-C9 162°; C6-O8-C9-O10 141°, 6.70

C=C[C@]12CCC[C@@]1(F)CCNC2

- 1: C1-C2-C3-C4 -110°; C2 on C3 axial; C4 on C3 equatorial; C6 on C7 axial; F8 on C7 equatorial, 0.00
- 2: C1-C2-C3-C4 -5°; C2 on C3 equatorial; C4 on C3 axial; C6 on C7 equatorial; F8 on C7 axial, 3.27
- 3: C1-C2-C3-C4 -117°; C2 on C3 equatorial; C4 on C3 axial; C6 on C7 equatorial; F8 on C7 axial, 9.70
- 4: C1-C2-C3-C4 122°; C2 on C3 equatorial; C4 on C3 axial; C6 on C7 equatorial; F8 on C7 axial, 13.04
- 5: C1-C2-C3-C4 -118°, 20.54

O=C(O)c1cc(=O)[nH]c(=O)[nH]1

- 1: O1-C2-O3-H12 0°; O1-C2-C4-C5 180°, 0.00
- 2: O1-C2-O3-H12 0°; O1-C2-C4-C5 0°, 6.98